# Geometry and vibrations, computed (gas phase, Å, at the energy minimum)

## COC(=O)N[C@@]1([Si](C)(C)C)[C@@H]2O[C@H](O)C[C@H]2C[C@@]1(C=O)C(F)(F)F, C14H22F3NO5Si

46
COC(=O)N[C@@]1([Si](C)(C)C)[C@@H]2O[C@H](O)C[C@H]2C[C@@]1(C=O)C(F)(F)F
H -1.981 -2.491 -1.485
H 1.578 1.536 -4.713
O 1.309 0.008 2.086
N 1.027 0.928 -0.943
C -0.405 0.940 3.491
H -0.437 -3.612 0.972
C 0.937 0.182 3.467
H 0.621 1.764 1.296
C -1.870 1.443 1.261
Si 0.068 -1.657 -0.343
H 1.512 1.726 -0.567
C 1.233 0.695 -2.260
H 1.751 0.722 3.954
H -1.284 -0.429 2.106
O 0.752 -1.063 4.070
C -2.450 0.099 -0.822
H -0.226 2.012 3.587
H -0.102 -2.293 2.097
C -0.942 0.604 2.111
O -3.252 -0.526 -0.174
H 3.239 2.078 -4.349
C 1.882 -2.043 -0.529
H -1.671 -2.404 1.275
O 2.186 1.524 -2.729
C 0.334 0.698 1.329
F -2.641 2.900 -1.002
H 2.825 0.342 -4.312
F -0.550 3.225 -0.607
H -0.540 -3.415 -1.871
H 1.584 -1.541 4.031
H 2.021 -3.122 -0.440
C 2.469 1.351 -4.120
H -1.010 0.599 4.326
C 0.005 0.309 -0.114
C -0.926 -2.399 -1.743
H -2.369 -0.026 -1.912
O 0.664 -0.138 -2.929
H -0.818 -1.878 -2.689
H 2.268 -1.735 -1.499
F -1.164 2.087 -2.331
H -1.696 2.505 1.427
C -0.595 -2.547 1.163
H 2.464 -1.559 0.256
C -1.432 2.315 -1.044
C -1.446 1.055 -0.193
H -2.924 1.230 1.412

Frequencies (harmonic, cm-1): 29, 43, 72, 82, 85, 92, 99, 106, 117, 126, 139, 140, 155, 159, 160, 176, 196, 204, 218, 229, 239, 258, 262, 278, 281, 292, 302, 310, 324, 331, 350, 364, 380, 400, 434, 492, 499, 509, 559, 573, 588, 625, 647, 667, 688, 693, 706, 717, 725, 739, 751, 780, 787, 795, 812, 858, 870, 875, 885, 888, 911, 916, 966, 988, 1005, 1040, 1050, 1055, 1082, 1128, 1129, 1157, 1164, 1177, 1189, 1199, 1200, 1209, 1228, 1230, 1250, 1256, 1283, 1286, 1291, 1295, 1301, 1317, 1328, 1339, 1366, 1409, 1410, 1424, 1430, 1451, 1463, 1466, 1472, 1475, 1478, 1480, 1491, 1495, 1496, 1497, 1512, 1561, 1771, 1793, 2902, 2998, 3021, 3024, 3032, 3050, 3064, 3065, 3072, 3094, 3103, 3113, 3121, 3136, 3145, 3148, 3148, 3152, 3173, 3178, 3610, 3830
Zero-point energy: 227.7 kcal/mol
Entropy at 298.15 K (vibrations below 60 cm^-1 counted as 60): 709.4 J/(mol K)
Rotational constants (GHz): 0.292, 0.212, 0.182

## Nc1ccc(CC(=O)CCl)cc1, C9H10ClNO

22
Nc1ccc(CC(=O)CCl)cc1
C 0.088 0.929 -0.912
N 3.689 0.434 -0.249
C 0.434 -1.307 -0.140
H 4.037 1.174 -0.835
H -2.431 0.221 -1.163
Cl -2.933 2.037 0.906
C 2.325 0.175 -0.395
O -2.987 -1.671 1.225
C 1.798 -1.071 -0.050
H 0.045 -2.281 0.131
H -0.573 1.719 -1.244
H -1.282 0.708 1.910
H -2.147 -1.528 -1.110
C -2.334 0.549 1.683
C -0.443 -0.313 -0.575
C 1.452 1.175 -0.826
C -2.488 -0.663 0.780
H 1.843 2.148 -1.092
H -2.902 0.387 2.592
C -1.927 -0.580 -0.623
H 2.461 -1.857 0.290
H 4.274 -0.383 -0.302

Frequencies (harmonic, cm-1): 25, 43, 59, 72, 156, 190, 284, 298, 335, 394, 403, 416, 454, 513, 516, 597, 626, 652, 717, 744, 799, 821, 833, 846, 857, 945, 951, 966, 974, 1035, 1090, 1140, 1148, 1170, 1201, 1226, 1266, 1297, 1308, 1312, 1344, 1360, 1463, 1472, 1475, 1559, 1633, 1658, 1675, 1767, 3070, 3091, 3129, 3168, 3172, 3176, 3183, 3190, 3569, 3672
Zero-point energy: 109.4 kcal/mol
Entropy at 298.15 K (vibrations below 60 cm^-1 counted as 60): 452.3 J/(mol K)
Rotational constants (GHz): 1.458, 0.462, 0.390

## C=C(/C=C\C=O)S(C)(=O)=O, C6H8O3S

18
C=C(/C=C\C=O)S(C)(=O)=O
C -0.763 -0.082 -2.003
C 1.111 1.562 -0.026
C 0.789 0.268 -0.075
H -0.997 -1.700 1.141
H -1.000 -0.277 2.239
S 1.137 -0.725 1.358
H 0.791 -1.388 -1.469
O -2.477 1.454 -2.504
C 0.274 -0.464 -1.239
O 1.790 -1.914 0.893
H -1.038 -0.666 -2.872
C -0.470 -1.174 1.932
H -1.485 1.580 -0.759
H 1.512 1.989 0.881
H -0.308 -1.833 2.782
C -1.625 1.078 -1.728
O 1.750 0.106 2.349
H 1.007 2.187 -0.902

Frequencies (harmonic, cm-1): 37, 56, 106, 158, 188, 204, 216, 284, 315, 336, 373, 435, 465, 519, 549, 634, 698, 765, 810, 815, 929, 975, 978, 990, 1016, 1025, 1108, 1159, 1210, 1226, 1352, 1374, 1387, 1429, 1451, 1459, 1462, 1652, 1671, 1741, 2972, 3060, 3152, 3166, 3171, 3175, 3193, 3256
Zero-point energy: 83.9 kcal/mol
Entropy at 298.15 K (vibrations below 60 cm^-1 counted as 60): 429.7 J/(mol K)
Rotational constants (GHz): 2.445, 0.626, 0.604

## FC(F)(F)[C@@]12CCNC[C@@H]1CC2, C8H12F3N

24
FC(F)(F)[C@@]12CCNC[C@@H]1CC2
C -0.039 -1.359 -1.431
C -0.431 0.086 -1.054
C -0.923 0.172 1.774
C 1.603 1.381 -0.101
F 0.942 2.392 0.488
H -1.896 1.467 -0.339
H 2.019 -0.680 -1.747
C 1.393 -1.052 -0.938
H -0.159 -1.651 -2.470
C 0.444 -0.324 1.328
C -1.787 0.377 -0.449
H -1.149 -0.235 2.759
H 1.220 0.006 2.020
H -0.922 1.268 1.853
N -1.925 -0.309 0.829
F 1.910 1.794 -1.339
H 1.928 -1.820 -0.384
H 0.424 -1.413 1.361
F 2.765 1.239 0.555
H -2.569 0.031 -1.126
C 0.801 0.108 -0.102
H -0.545 -2.074 -0.786
H -2.851 -0.152 1.199
H -0.250 0.750 -1.899

Frequencies (harmonic, cm-1): 59, 118, 166, 183, 225, 284, 316, 335, 392, 393, 437, 482, 508, 575, 582, 650, 659, 741, 800, 812, 878, 900, 906, 931, 958, 984, 1033, 1057, 1085, 1094, 1126, 1153, 1165, 1188, 1195, 1210, 1221, 1240, 1262, 1273, 1283, 1296, 1316, 1344, 1376, 1392, 1419, 1432, 1485, 1486, 1494, 1500, 1512, 1514, 2949, 2973, 3055, 3070, 3075, 3080, 3082, 3090, 3105, 3131, 3145, 3544
Zero-point energy: 125.4 kcal/mol
Entropy at 298.15 K (vibrations below 60 cm^-1 counted as 60): 411.6 J/(mol K)
Rotational constants (GHz): 1.421, 0.849, 0.732

## FC(F)(F)[C@@]12CCNC[C@H]1CC2, C8H12F3N

24
FC(F)(F)[C@@]12CCNC[C@H]1CC2
F -0.120 1.965 1.337
C -1.568 0.106 -0.280
H 0.398 -1.114 -1.212
N 0.108 1.228 -1.910
H 1.560 1.552 -0.422
H -1.187 2.211 -0.616
H 2.104 -1.125 1.299
C -0.350 -0.298 0.543
H -1.949 1.410 -1.965
F -1.177 0.550 2.561
C -0.014 -1.723 1.082
C -1.180 1.296 -1.202
H -2.429 0.387 0.328
H -1.856 -0.756 -0.885
C -0.154 0.675 1.698
H 2.095 0.610 -1.810
H -0.552 -2.479 0.513
C 1.442 -1.537 0.547
F 0.964 0.466 2.408
H 1.909 -2.401 0.081
H -0.151 -1.899 2.145
C 1.266 0.770 -1.121
C 0.831 -0.496 -0.416
H 0.010 0.604 -2.701

Frequencies (harmonic, cm-1): 53, 124, 212, 256, 264, 293, 312, 318, 370, 399, 461, 491, 526, 560, 584, 610, 678, 744, 756, 810, 844, 865, 896, 920, 943, 978, 1021, 1046, 1060, 1114, 1141, 1151, 1163, 1176, 1185, 1202, 1208, 1232, 1242, 1263, 1272, 1309, 1325, 1344, 1365, 1388, 1399, 1442, 1488, 1494, 1504, 1509, 1514, 1520, 2988, 3039, 3062, 3073, 3077, 3090, 3096, 3111, 3130, 3140, 3169, 3517
Zero-point energy: 125.6 kcal/mol
Entropy at 298.15 K (vibrations below 60 cm^-1 counted as 60): 405.6 J/(mol K)
Rotational constants (GHz): 1.304, 0.968, 0.794

## C[S@@](=O)COC(=O)/C=C\O, C5H8O4S

18
C[S@@](=O)COC(=O)/C=C\O
H -2.121 -1.286 2.112
C 0.296 -0.604 -1.452
H 1.308 1.947 -0.888
O -0.633 0.643 -3.555
O 0.671 -0.454 -0.094
H -0.439 -1.392 -1.586
H 1.176 -0.243 2.374
O -1.942 -1.208 3.073
C -0.288 -0.736 0.818
C 1.007 1.931 -1.934
C 0.167 -0.563 2.179
O -1.407 -1.099 0.496
H 1.199 -0.796 -2.026
S -0.464 0.918 -2.109
H 0.748 2.932 -2.267
C -0.685 -0.810 3.199
H -0.380 -0.692 4.229
H 1.787 1.512 -2.567

Frequencies (harmonic, cm-1): 40, 50, 60, 117, 195, 210, 238, 276, 311, 352, 373, 394, 471, 608, 681, 749, 771, 779, 802, 847, 896, 947, 957, 1017, 1029, 1060, 1108, 1114, 1211, 1262, 1298, 1323, 1343, 1421, 1454, 1458, 1474, 1489, 1668, 1730, 3043, 3088, 3151, 3161, 3171, 3204, 3252, 3465
Zero-point energy: 84.5 kcal/mol
Entropy at 298.15 K (vibrations below 60 cm^-1 counted as 60): 434.5 J/(mol K)
Rotational constants (GHz): 3.025, 0.520, 0.488